**Calculated geometry (gas phase, Å, at the energy minimum)**

O=S(=O)(Nc1ccc2cncnc2c1)c1ccccc1, C14H11N3O2S:

31
O=S(=O)(Nc1ccc2cncnc2c1)c1ccccc1 C14H11N3O2S
O 0.61 1.94 3.61
S 1.04 1.18 2.48
O 2.41 0.88 2.24
N 0.49 2.05 1.17
C 0.55 1.50 -0.13
C 1.81 1.17 -0.69
C 1.88 0.66 -1.96
C 0.71 0.49 -2.72
C 0.69 -0.01 -4.04
N -0.42 -0.16 -4.73
C -1.56 0.20 -4.10
N -1.70 0.68 -2.89
C -0.55 0.84 -2.18
C -0.61 1.34 -0.86
C 0.13 -0.32 2.42
C 0.62 -1.39 1.68
C -0.13 -2.55 1.59
C -1.36 -2.64 2.24
C -1.84 -1.57 2.98
C -1.10 -0.40 3.08
H -0.41 2.46 1.40
H 2.70 1.33 -0.09
H 2.84 0.41 -2.39
H 1.62 -0.30 -4.52
H -2.47 0.08 -4.68
H -1.58 1.58 -0.44
H 1.59 -1.31 1.20
H 0.24 -3.39 1.02
H -1.94 -3.55 2.16
H -2.79 -1.65 3.49
H -1.45 0.44 3.67

Rotational constants (GHz): 0.552, 0.220, 0.187

O=S(=O)(Nc1ccc2cnncc2c1)[C@@]12CNCC[C@@H]1CCS2, C15H18N4O2S2:

41
O=S(=O)(Nc1ccc2cnncc2c1)[C@@]12CNCC[C@@H]1CCS2 C15H18N4O2S2
O -0.95 -1.52 -2.85
S -0.51 -0.43 -2.03
O -0.60 0.91 -2.50
N 1.07 -0.77 -1.73
C 1.96 0.06 -1.00
C 2.12 1.42 -1.36
C 3.00 2.21 -0.68
C 3.77 1.67 0.37
C 4.72 2.41 1.13
N 5.44 1.91 2.10
N 5.29 0.59 2.44
C 4.44 -0.15 1.78
C 3.63 0.32 0.71
C 2.70 -0.49 0.02
C -1.37 -0.51 -0.42
C -0.93 0.72 0.42
N -1.73 0.96 1.59
C -3.14 1.09 1.25
C -3.68 -0.17 0.59
C -2.89 -0.58 -0.66
C -3.23 -2.02 -1.03
C -2.46 -2.94 -0.09
S -0.94 -2.06 0.41
H 1.17 -1.76 -1.53
H 1.53 1.82 -2.18
H 3.12 3.25 -0.95
H 4.89 3.45 0.92
H 4.38 -1.18 2.10
H 2.57 -1.52 0.30
H -1.00 1.60 -0.23
H 0.11 0.61 0.71
H -1.60 0.20 2.25
H -3.70 1.32 2.16
H -3.24 1.95 0.58
H -4.73 -0.04 0.30
H -3.65 -0.98 1.31
H -3.15 0.11 -1.48
H -4.30 -2.20 -0.93
H -2.94 -2.23 -2.06
H -2.17 -3.87 -0.57
H -3.02 -3.17 0.82

Rotational constants (GHz): 0.460, 0.140, 0.134